# Conformers, calculated (isolated molecules, atoms numbered as in the SMILES, hydrogens last, from a machine-learned potential, ±0.004 eV)

## CC(C)[C@@H](O[C@@H]1CCCC[C@@](Cl)(B(O)O)CN1)c1ccccc1

{"conformer": "1", "shape": "C1-C2-C4-O5 59°; C2-C4-O5-C6 -169°; C4-O5-C6-C7 -172°; C10-C11-B13-O14 147°; C11-B13-O14-H41 176°", "energy_above_the_lowest_ev": 0.000}
{"conformer": "2", "shape": "C1-C2-C4-O5 172°; C2-C4-O5-C6 -171°; C4-O5-C6-C7 179°; C10-C11-B13-O14 150°; C11-B13-O14-H41 176°", "energy_above_the_lowest_ev": 0.031}
{"conformer": "3", "shape": "C1-C2-C4-O5 -180°; C2-C4-O5-C6 -152°; C4-O5-C6-C7 -85°; C10-C11-B13-O14 9°; C11-B13-O14-H41 -178°", "energy_above_the_lowest_ev": 0.250}
{"conformer": "4", "shape": "C1-C2-C4-O5 -179°; C2-C4-O5-C6 -171°; C4-O5-C6-C7 -178°; C10-C11-B13-O14 153°; C11-B13-O14-H41 177°", "energy_above_the_lowest_ev": 0.269}
{"conformer": "5", "shape": "C1-C2-C4-O5 -61°; C2-C4-O5-C6 -162°; C4-O5-C6-C7 -162°; C10-C11-B13-O14 -35°; C11-B13-O14-H41 -177°", "energy_above_the_lowest_ev": 0.429}

## CC(C)[C@@H](O[C@@H]1CCCC[C@](Cl)(B(O)O)CN1)c1ccccc1

{"conformer": "1", "shape": "C1-C2-C4-O5 180°; C2-C4-O5-C6 -176°; C4-O5-C6-C7 -178°; C10-C11-B13-O14 96°; C11-B13-O14-H41 6°", "energy_above_the_lowest_ev": 0.000}
{"conformer": "2", "shape": "C1-C2-C4-O5 64°; C2-C4-O5-C6 -167°; C4-O5-C6-C7 -173°; C10-C11-B13-O14 -85°; C11-B13-O14-H41 178°", "energy_above_the_lowest_ev": 0.026}
{"conformer": "3", "shape": "C1-C2-C4-O5 -62°; C2-C4-O5-C6 -163°; C4-O5-C6-C7 -166°; C10-C11-B13-O14 -79°; C11-B13-O14-H41 179°", "energy_above_the_lowest_ev": 0.048}
{"conformer": "4", "shape": "C1-C2-C4-O5 -179°; C2-C4-O5-C6 -173°; C4-O5-C6-C7 -175°; C10-C11-B13-O14 121°; C11-B13-O14-H41 -1°", "energy_above_the_lowest_ev": 0.119}
{"conformer": "5", "shape": "C1-C2-C4-O5 172°; C2-C4-O5-C6 76°; C4-O5-C6-C7 -142°; C10-C11-B13-O14 -88°; C11-B13-O14-H41 179°", "energy_above_the_lowest_ev": 0.353}

## CC(C)[C@@](OCc1nnc(Cl)[nH]1)(Sc1nnno1)S(N)(=O)=O

{"conformer": "1", "shape": "C1-C2-C4-O5 177°; C2-C4-O5-C6 -41°; C4-O5-C6-C7 172°; O5-C6-C7-N8 141°; C2-C4-S13-C14 -88°; hydrogen bond N12-H···N15 2.00 Å", "energy_above_the_lowest_ev": 0.000}
{"conformer": "2", "shape": "C1-C2-C4-O5 64°; C2-C4-O5-C6 177°; C4-O5-C6-C7 136°; O5-C6-C7-N8 125°; C2-C4-S13-C14 71°; hydrogen bond N12-H···O21 1.98 Å; hydrogen bond N20-H···N15 2.19 Å", "energy_above_the_lowest_ev": 0.023}
{"conformer": "3", "shape": "C1-C2-C4-O5 -166°; C2-C4-O5-C6 176°; C4-O5-C6-C7 -154°; O5-C6-C7-N8 -132°; C2-C4-S13-C14 -51°; hydrogen bond N12-H···N15 2.05 Å", "energy_above_the_lowest_ev": 0.029}
{"conformer": "4", "shape": "C1-C2-C4-O5 -46°; C2-C4-O5-C6 172°; C4-O5-C6-C7 118°; O5-C6-C7-N8 -11°; C2-C4-S13-C14 -66°; hydrogen bond N20-H···N8 1.92 Å", "energy_above_the_lowest_ev": 0.094}
{"conformer": "5", "shape": "C1-C2-C4-O5 68°; C2-C4-O5-C6 -173°; C4-O5-C6-C7 -167°; O5-C6-C7-N8 128°; C2-C4-S13-C14 74°; hydrogen bond N20-H···N15 2.22 Å", "energy_above_the_lowest_ev": 0.173}

## CC(C)[C@@H](Oc1nccnc1C(F)(F)F)[N+](=O)[O-]

{"conformer": "1", "shape": "C1-C2-C4-O5 65°; C2-C4-O5-C6 -169°; C4-O5-C6-N7 1°; N10-C11-C12-F13 1°; C2-C4-N16-O17 69°", "energy_above_the_lowest_ev": 0.000}
{"conformer": "2", "shape": "C1-C2-C4-O5 170°; C2-C4-O5-C6 -173°; C4-O5-C6-N7 4°; N10-C11-C12-F13 120°; C2-C4-N16-O17 -99°", "energy_above_the_lowest_ev": 0.046}
{"conformer": "3", "shape": "C1-C2-C4-O5 -174°; C2-C4-O5-C6 -174°; C4-O5-C6-N7 -2°; N10-C11-C12-F13 0°; C2-C4-N16-O17 -85°", "energy_above_the_lowest_ev": 0.050}

## CC(C)[C@@H](S)[C@H](C)c1cnon1

{"conformer": "1", "shape": "C1-C2-C4-S5 -65°; C2-C4-S5-H21 73°; C2-C4-C6-C7 171°; C4-C6-C8-C9 66°", "energy_above_the_lowest_ev": 0.000}
{"conformer": "2", "shape": "C1-C2-C4-S5 66°; C2-C4-S5-H21 -157°; C2-C4-C6-C7 -59°; C4-C6-C8-C9 94°", "energy_above_the_lowest_ev": 0.014}
{"conformer": "3", "shape": "C1-C2-C4-S5 -177°; C2-C4-S5-H21 167°; C2-C4-C6-C7 -61°; C4-C6-C8-C9 -64°", "energy_above_the_lowest_ev": 0.044}
{"conformer": "4", "shape": "C1-C2-C4-S5 -64°; C2-C4-S5-H21 -69°; C2-C4-C6-C7 172°; C4-C6-C8-C9 -123°", "energy_above_the_lowest_ev": 0.049}
{"conformer": "5", "shape": "C1-C2-C4-S5 85°; C2-C4-S5-H21 -160°; C2-C4-C6-C7 71°; C4-C6-C8-C9 -77°", "energy_above_the_lowest_ev": 0.059}

## CC(C)[C@@H](S)N(c1cccc(O)c1CCO)[C@H](C)S(N)(=O)=O

{"conformer": "1", "shape": "C1-C2-C4-S5 41°; C2-C4-S5-H31 -170°; C2-C4-N6-C7 159°; C4-N6-C7-C8 98°; C10-C11-O12-H35 145°; hydrogen bond O12-H···O16 1.81 Å", "energy_above_the_lowest_ev": 0.000}
{"conformer": "2", "shape": "C1-C2-C4-S5 60°; C2-C4-S5-H31 -171°; C2-C4-N6-C7 158°; C4-N6-C7-C8 88°; C10-C11-O12-H35 2°", "energy_above_the_lowest_ev": 0.020}
{"conformer": "3", "shape": "C1-C2-C4-S5 57°; C2-C4-S5-H31 41°; C2-C4-N6-C7 156°; C4-N6-C7-C8 80°; C10-C11-O12-H35 4°", "energy_above_the_lowest_ev": 0.033}
{"conformer": "4", "shape": "C1-C2-C4-S5 65°; C2-C4-S5-H31 -68°; C2-C4-N6-C7 127°; C4-N6-C7-C8 42°; C10-C11-O12-H35 -1°; hydrogen bond O16-H···O22 2.25 Å; hydrogen bond N20-H···O16 2.16 Å", "energy_above_the_lowest_ev": 0.047}
{"conformer": "5", "shape": "C1-C2-C4-S5 -49°; C2-C4-S5-H31 -45°; C2-C4-N6-C7 -29°; C4-N6-C7-C8 79°; C10-C11-O12-H35 0°", "energy_above_the_lowest_ev": 0.128}